**Conformers (computed, gas phase, atoms numbered as in the SMILES, hydrogens last, from a machine-learned potential, ±0.1 kcal/mol)**

**O=C/C=C\[C@H](C=O)C(F)(F)F**

conformer: shape | energy above the lowest (kcal/mol)
1: O1-C2-C3-C4 6°; C3-C4-C5-C6 -75°; C4-C5-C6-O7 -8°; C4-C5-C8-F9 -58° | 0.00
2: O1-C2-C3-C4 179°; C3-C4-C5-C6 -75°; C4-C5-C6-O7 40°; C4-C5-C8-F9 -177° | 1.21
3: O1-C2-C3-C4 -180°; C3-C4-C5-C6 -83°; C4-C5-C6-O7 97°; C4-C5-C8-F9 59° | 1.30
4: O1-C2-C3-C4 -10°; C3-C4-C5-C6 -122°; C4-C5-C6-O7 107°; C4-C5-C8-F9 176° | 2.06
5: O1-C2-C3-C4 4°; C3-C4-C5-C6 41°; C4-C5-C6-O7 55°; C4-C5-C8-F9 -57° | 2.78

**CCC[C@](O)(C#N)Oc1ccccc1**

1: C1-C2-C3-C4 -179°; C2-C3-C4-O5 -180°; C3-C4-O5-H22 -175°; C3-C4-O8-C9 -175°; C4-O8-C9-C10 -93° | 0.00
2: C1-C2-C3-C4 -179°; C2-C3-C4-O5 62°; C3-C4-O5-H22 -176°; C3-C4-O8-C9 -175°; C4-O8-C9-C10 -92° | 0.08
3: C1-C2-C3-C4 180°; C2-C3-C4-O5 -58°; C3-C4-O5-H22 -174°; C3-C4-O8-C9 -176°; C4-O8-C9-C10 -93° | 0.44
4: C1-C2-C3-C4 180°; C2-C3-C4-O5 176°; C3-C4-O5-H22 53°; C3-C4-O8-C9 173°; C4-O8-C9-C10 -170° | 1.18
5: C1-C2-C3-C4 -180°; C2-C3-C4-O5 58°; C3-C4-O5-H22 56°; C3-C4-O8-C9 170°; C4-O8-C9-C10 -165° | 1.46

**CS(=O)(=O)COc1nnsn1**

1: C1-S2-C5-O6 63°; S2-C5-O6-C7 88°; C5-O6-C7-N8 -164° | 0.00
2: C1-S2-C5-O6 56°; S2-C5-O6-C7 177°; C5-O6-C7-N8 178° | 1.29
3: C1-S2-C5-O6 64°; S2-C5-O6-C7 -100°; C5-O6-C7-N8 -177° | 1.41
4: C1-S2-C5-O6 67°; S2-C5-O6-C7 -100°; C5-O6-C7-N8 5° | 1.81
5: C1-S2-C5-O6 119°; S2-C5-O6-C7 -74°; C5-O6-C7-N8 -6° | 1.83